Reaction enthalpies from bond strengths (calculated, isolated molecules, 298.15 K, bond dissociation enthalpies in kJ/mol, from a machine-learned potential, ±2 kJ/mol)

COc1cnccc1OC(C)=O + hydrogen chloride (Cl) -> CC(=O)OCl + 3-methoxypyridine (COc1cccnc1); broken O-C in COc1cnccc1OC(C)=O 412, Cl-H in hydrogen chloride (Cl) 431; formed O-Cl in CC(=O)OCl 197, C-H in 3-methoxypyridine (COc1cccnc1) 469; ΔH 843 - 666 = 177 kJ/mol